Calculated bonds broken and formed (gas phase, 298.15 K, bond dissociation enthalpies in kJ/mol, from a machine-learned potential, ±2 kJ/mol)

CC(=O)c1cccc(C2CC2)n1 + BrBr → BrC1CC1 + CC(=O)c1cccc(Br)n1; broken C-C in CC(=O)c1cccc(C2CC2)n1 466, Br-Br in BrBr 192; formed C-Br in BrC1CC1 324, C-Br in CC(=O)c1cccc(Br)n1 325; ΔH 658 - 649 = 9 kJ/mol